## Tautomers, computed (gas phase, 298.15 K, ±0.4 kcal/mol)

tautomer A: tautomer B; ΔH (A to B) (kcal/mol); ΔG (A to B) (kcal/mol)
- CN(C)C(=O)C=C(N)O: CN(C)C(=O)CC(N)=O; -7.5; -8.3
- CN(C)C(=O)CC(=N)O: CN(C)C(=O)CC(N)=O; -12.0; -12.3
- CN(C)C(O)=CC(=N)O: CN(C)C(=O)CC(N)=O; -21.4; -22.8
- CN(C)C(O)=CC(N)=O: CN(C)C(=O)CC(N)=O; -7.1; -8.3
- COC(=O)C=C(O)S: COC(=O)CC(=O)S; -3.2; -3.8
- COC(=O)CC(O)=S: COC(=O)CC(=O)S; -4.2; -4.3
- COC(O)=CC(=O)S: COC(=O)CC(=O)S; -6.9; -7.7
- COC(O)=CC(O)=S: COC(=O)CC(=O)S; -24.4; -24.6
- CP(C)C(=O)C=C(O)O: CP(C)C(=O)CC(=O)O; -4.5; -5.4
- CP(C)C(O)=CC(=O)O: CP(C)C(=O)CC(=O)O; 2.0; 1.1
- CS(=O)C(=O)C=C(O)O: CS(=O)C(=O)CC(=O)O; -6.3; -6.4
- CS(=O)C(O)=CC(=O)O: CS(=O)C(=O)CC(=O)O; -1.0; -1.5
- CS(=O)C(O)=CC=O: CS(=O)C(=O)CC=O; 0.2; -1.0
- CS(=O)C(=O)C=CO: CS(=O)C(=O)CC=O; 3.0; 2.4
- CSC(O)=CC(N)=O: CSC(=O)CC(N)=O; -6.9; -7.1
- CSC(=O)CC(=N)O: CSC(=O)CC(N)=O; -13.8; -13.7
- CSC(=O)C=C(N)O: CSC(=O)CC(N)=O; -6.3; -7.0
- CSC(O)=CC(=N)O: CSC(=O)CC(N)=O; -21.4; -22.4
- N#CC(=O)C=C(O)S: N#CC(=O)CC(=O)S; 0.7; -0.5
- N#CC(O)=CC(=O)S: N#CC(=O)CC(=O)S; 5.2; 3.9
- N#CC(=O)CC(O)=S: N#CC(=O)CC(=O)S; -3.6; -4.0
- N#CC(O)=CC(O)=S: N#CC(=O)CC(=O)S; 2.6; 0.9
- N=C(O)C(=O)CC=O: NC(=O)C(=O)CC=O; -11.2; -11.8
- NC(=O)C(O)=CC=O: NC(=O)C(=O)CC=O; 3.8; 2.3
- NC(=O)C(=O)C=CO: NC(=O)C(=O)CC=O; 4.8; 3.4
- N=C(O)C(=O)C=CO: NC(=O)C(=O)CC=O; -5.0; -7.5
- N=C(O)CC(N)=O: NC(=O)CC(N)=O; -13.8; -14.1
- N=C(O)CC(=N)O: NC(=O)CC(N)=O; -26.5; -26.9
- N=C(O)C=C(N)O: NC(=O)CC(N)=O; -26.6; -27.6
- NC(=O)C=C(N)O: NC(=O)CC(N)=O; -7.6; -8.7
- N=C(O)C=C(O)CN: NCC(=O)CC(N)=O; -13.5; -14.7
- N=CC(O)CC(=N)O: NCC(=O)CC(N)=O; -19.7; -21.4
- NC=C(O)C=C(N)O: NCC(=O)CC(N)=O; -22.0; -23.2
- N=C(O)CC(=O)CN: NCC(=O)CC(N)=O; -12.8; -13.2
- OC(=CF)C=C(O)CF: O=C(CF)CC(=O)CF; -16.3; -17.2
- O=C(CF)CC(O)=CF: O=C(CF)CC(=O)CF; -10.1; -10.4
- O=C(C=C(O)CF)CF: O=C(CF)CC(=O)CF; 3.5; 2.5
- OC(=CF)CC(O)=CF: O=C(CF)CC(=O)CF; -18.3; -19.3
- O=C(C=C(O)CO)CF: O=C(CO)CC(=O)CF; 1.0; 0.4
- O=CC(O)C=C(O)CF: O=C(CO)CC(=O)CF; -9.2; -10.0
- OC=C(O)C=C(O)CF: O=C(CO)CC(=O)CF; -11.9; -12.5
- O=C(C=C(O)CF)CO: O=C(CO)CC(=O)CF; 3.5; 2.6